**Geometry, calculated (isolated molecules, Å, at the energy minimum)**

21
C9H5N3O4
C -0.279 -4.112 -1.848
N -1.049 2.841 -1.484
C -0.021 2.682 0.746
H -0.708 0.212 -1.492
C 0.651 0.533 1.603
O -1.128 4.045 -1.301
H 0.779 -2.138 1.102
C 0.338 -1.558 0.296
N 1.705 -0.864 3.516
C 0.536 1.917 1.755
C -0.356 0.669 -0.581
O -1.422 2.252 -2.485
O -0.177 -5.287 -1.982
N -0.068 -2.120 -0.776
H -0.124 3.751 0.831
C 0.206 -0.105 0.435
C 1.235 -0.235 2.665
C -0.455 2.034 -0.403
H -0.699 -3.397 -2.561
O 0.152 -3.500 -0.700
H 0.885 2.381 2.665
SMILES: N#Cc1ccc([N+](=O)[O-])cc1/C=N/OC=O

21
C9H5N3O4
H 1.269 -0.745 0.524
C -1.747 0.643 -0.203
C -2.761 0.705 -1.217
N 0.546 -1.350 -2.283
O 3.913 -1.504 -1.953
O 2.107 -0.240 2.672
H -1.116 1.868 2.902
C 0.135 0.551 1.776
C 2.798 -1.603 -2.347
O 1.751 -1.112 -1.607
C -0.583 -0.125 -0.407
C -1.946 1.364 0.974
H -2.846 1.950 1.091
C -0.995 1.324 1.980
C 0.367 -0.166 0.616
N 1.145 0.487 2.848
H 2.456 -2.061 -3.280
O 0.944 1.169 3.841
N -3.581 0.749 -2.034
C -0.470 -0.868 -1.672
H -1.387 -1.037 -2.222
SMILES: N#Cc1ccc([N+](=O)[O-])cc1/C=N\OC=O

41
C17H18N4O2
C 0.606 -1.309 3.023
C -2.106 0.011 -3.349
H -3.383 0.331 -5.033
H 0.605 3.074 3.143
H -0.874 1.359 3.139
H -2.459 0.855 -2.779
H 0.856 -3.339 -3.021
O -1.203 1.005 -0.526
C -2.612 -0.285 -4.595
H 2.829 2.647 4.137
H 0.162 2.563 0.762
H -1.434 -1.396 2.789
C -0.817 0.526 2.435
N 0.311 -2.523 -2.813
C -1.149 -2.238 -4.841
H -0.799 -3.082 -5.416
H 1.082 0.903 4.416
H 0.641 -2.110 2.283
C 2.493 2.062 3.280
N 0.507 -1.897 -1.642
C 0.960 2.035 1.282
C -0.421 0.081 -0.507
N -0.756 -0.752 3.161
C -2.136 -1.399 -5.330
H 0.958 -1.704 3.977
H -1.684 0.589 1.784
H 1.788 1.918 0.577
C 1.460 -0.129 2.565
C -1.103 -0.825 -2.831
C -0.647 -1.924 -3.576
C 1.447 2.835 2.488
C -2.695 -1.666 -6.625
H 3.370 1.887 2.648
H 2.322 -0.454 1.981
C -0.332 -0.873 -1.631
H 1.850 3.786 2.140
N -3.148 -1.882 -7.669
C 1.924 0.728 3.741
O 0.432 -0.210 0.467
C 0.493 0.638 1.660
H 2.665 0.163 4.309
SMILES: N#Cc1ccc2c(C(=O)O[C@]34CCCC[C@H]3CNC4)n[nH]c2c1

32
C13H13N3O3
C -0.263 -1.193 1.099
N -0.784 0.530 -0.482
N -0.323 -3.306 2.201
H -0.287 -5.028 2.903
H 0.300 -3.185 0.242
C 0.960 -0.412 0.689
C -1.293 -0.732 0.023
H -3.068 -1.600 1.004
H -0.511 0.930 -2.524
C -2.661 -0.637 0.651
C 1.524 1.440 -0.762
H 4.268 0.236 0.876
H -0.914 3.081 -1.194
H -2.903 2.085 -0.178
N 4.652 2.887 -1.317
H 2.550 -1.320 1.804
H -0.592 -0.873 2.092
C 3.850 2.174 -0.880
O -0.073 -4.669 2.039
C -1.283 1.042 -1.754
O -2.925 2.652 -0.959
H -1.878 2.885 -2.662
C 2.854 1.293 -0.341
C 3.234 0.316 0.579
C 0.582 0.575 -0.227
H -2.146 0.445 -2.051
C -0.067 -2.669 1.128
C 2.270 -0.549 1.099
C -1.716 2.495 -1.657
O -3.278 0.388 0.803
H -1.344 -1.493 -0.773
H 1.266 2.210 -1.473
SMILES: N#Cc1ccc2c(c1)N(CCO)[C@H](C=O)[C@H]2/C=N/O

32
C13H13N3O3
O -0.809 -1.391 3.210
C 0.090 1.672 -2.801
C -0.076 0.660 -0.647
H -0.647 -1.713 0.710
O -2.961 -1.380 0.908
H 2.515 -0.669 -2.411
N 3.193 -1.084 1.881
C 0.021 -0.913 1.034
C 1.348 -1.002 0.241
H 1.662 0.974 -4.081
C -0.564 1.579 -1.564
H -2.963 -0.029 -0.583
H -1.881 0.760 2.159
O 2.582 -2.318 2.152
C -0.400 2.608 -3.772
H 1.548 -2.041 -0.012
N -0.802 3.365 -4.551
H -3.935 0.452 0.811
H 3.151 -2.689 2.831
H -1.419 2.206 -1.360
H 2.957 0.508 0.714
C 2.551 -0.462 0.970
N -0.516 0.405 0.645
C -1.848 0.799 1.069
H 0.953 -0.439 3.014
H -2.734 -1.428 1.842
C -2.997 -0.023 0.506
C 1.022 -0.150 -0.961
C 1.191 0.876 -3.115
H -1.987 1.845 0.796
C 0.092 -0.935 2.544
C 1.663 -0.044 -2.178
SMILES: N#Cc1ccc2c(c1)N(CCO)[C@H](C=O)[C@@H]2/C=N\O

28
C14H12N2
H -0.616 -4.075 -0.448
C -1.862 -1.717 -0.054
C -2.275 1.848 0.477
H -1.846 3.902 0.963
H -3.059 1.657 1.209
C -0.125 3.000 0.007
H 0.522 3.843 0.249
H -2.539 -2.563 -0.101
H 1.829 -4.396 -0.709
H 2.460 -0.185 -0.263
C 0.060 -3.231 -0.410
C -1.327 2.944 0.936
C 0.671 1.704 0.092
N -2.393 -0.541 0.151
H 1.397 1.664 -0.722
H 1.251 1.693 1.021
C 0.381 -0.811 -0.157
C 1.408 -3.414 -0.554
C -0.471 -1.937 -0.209
C 3.682 -2.484 -0.650
C -1.568 0.548 0.212
C 2.268 -2.289 -0.498
C 1.773 -1.017 -0.304
H -2.782 2.155 -0.443
H -0.474 3.147 -1.019
H -0.987 2.734 1.954
N 4.820 -2.651 -0.778
C -0.201 0.474 0.047
SMILES: N#Cc1ccc2cnc3c(c2c1)CCCC3